Computed positions (Å) and forces (eV/Å, ±0.009), distorted molecules. Atoms in the order of the SMILES, hydrogens last

N#C/C=C/C=C\N:

Energy above the relaxed shape: 0.646 eV

13
positions, forces
N -0.162 -2.260 -3.418 -0.124 0.163 0.006
C 0.199 -1.923 -2.369 1.226 -0.322 1.627
C 0.736 -1.588 -1.021 -7.615 6.330 -4.189
C 0.133 -0.429 -0.464 1.917 -2.421 -0.070
C 0.544 0.031 0.833 -0.136 0.119 -0.066
C 0.020 1.104 1.464 -0.001 0.049 0.051
N -0.943 1.958 0.981 0.009 -0.010 -0.009
H 1.410 -2.119 -0.611 4.629 -3.633 2.827
H -0.628 0.128 -0.999 0.130 -0.315 -0.203
H 1.330 -0.510 1.341 -0.022 0.014 -0.007
H 0.408 1.384 2.433 0.003 0.013 0.030
H -1.520 1.641 0.223 -0.005 0.011 0.010
H -1.435 2.507 1.660 -0.008 0.001 -0.004

CC(C)CC(=O)SCc1ccc(C#N)cc1:

Energy above the relaxed shape: 0.397 eV

31
positions, forces
C 1.689 -1.549 0.102 -0.731 -0.888 0.014
C 1.850 -1.069 1.514 0.864 -0.941 1.072
C 3.086 -1.721 2.178 -0.706 -0.171 -0.863
C 0.665 -1.407 2.382 -2.064 -1.475 0.064
C -0.636 -0.863 1.786 -0.080 -0.382 -0.285
O -1.446 -1.507 1.142 0.674 0.332 0.529
S -0.803 0.875 2.067 -0.491 0.270 -0.363
C -2.243 1.195 0.933 -0.311 -0.484 2.332
C -1.811 1.318 -0.444 0.052 0.221 -1.946
C -1.266 2.505 -0.915 0.810 0.183 -0.914
C -0.825 2.626 -2.249 -0.635 -0.602 0.947
C -1.006 1.573 -3.122 -0.448 -0.965 0.048
C -0.623 1.647 -4.486 1.008 0.885 -2.291
N -0.268 1.813 -5.596 -0.654 -0.450 1.803
C -1.602 0.385 -2.677 0.211 -0.753 -1.283
C -1.980 0.277 -1.374 -0.652 -0.850 1.535
H 2.573 -1.345 -0.456 0.702 0.046 -0.460
H 0.871 -1.034 -0.388 -0.244 -0.019 -0.173
H 1.483 -2.649 0.075 0.158 0.845 -0.006
H 1.958 -0.003 1.539 0.217 0.699 -0.128
H 3.957 -1.504 1.600 0.730 0.331 -0.347
H 3.238 -1.378 3.182 0.017 0.081 0.549
H 2.994 -2.810 2.146 -0.166 0.090 0.253
H 0.467 -2.530 2.424 0.560 1.285 0.045
H 0.743 -1.019 3.406 0.232 -0.094 -0.234
H -2.658 2.129 1.327 0.008 -0.182 -0.153
H -2.945 0.363 1.153 0.420 0.565 -0.441
H -1.086 3.339 -0.261 -0.113 0.172 0.283
H -0.361 3.494 -2.629 0.350 0.960 -0.052
H -1.728 -0.471 -3.387 0.073 0.963 0.779
H -2.423 -0.648 -0.989 0.205 0.324 -0.313

C=CCC(=O)/N=C\[SiH3]:

Energy above the relaxed shape: 0.257 eV

17
positions, forces
C 1.065 1.305 -2.863 0.841 -1.603 1.426
C 0.813 1.539 -1.576 -0.437 0.759 -0.443
C 1.292 0.727 -0.459 1.756 -1.503 1.494
C 0.219 0.228 0.502 0.426 0.940 -0.821
O -0.924 0.627 0.459 -0.235 -0.244 0.196
N 0.727 -0.644 1.480 -1.613 -1.942 1.448
C -0.187 -1.442 2.038 0.990 2.420 -2.158
Si -2.054 -1.475 1.612 0.086 -0.016 -0.088
H 0.708 1.896 -3.631 -0.672 1.151 -1.268
H 1.647 0.425 -3.137 -0.066 0.221 -0.015
H 0.205 2.389 -1.290 -0.021 0.050 -0.101
H 2.042 1.262 0.220 -0.954 -0.423 -0.877
H 1.878 -0.189 -0.781 -0.638 0.947 0.158
H 0.192 -2.085 2.783 0.469 -0.688 0.838
H -2.495 -2.744 2.241 -0.045 0.039 -0.064
H -2.310 -1.539 0.150 0.068 -0.036 0.289
H -2.771 -0.366 2.266 0.044 -0.072 -0.015

CBCN:

Energy above the relaxed shape: 0.895 eV

12
positions, forces
C 0.994 0.755 -1.159 -4.475 -1.613 0.574
B 0.386 -0.611 -0.613 1.621 -1.399 -0.464
C -0.430 -0.814 0.696 -2.230 1.037 0.769
N -0.760 0.465 1.416 -0.135 2.175 -1.943
H 1.753 0.668 -1.830 2.343 -0.136 -1.481
H 1.083 1.428 -0.353 0.395 1.094 0.571
H 0.091 1.052 -1.801 0.843 0.125 0.699
H 0.636 -1.725 -1.164 -0.324 1.290 0.220
H -1.442 -1.294 0.377 1.688 0.035 0.480
H 0.103 -1.459 1.450 -0.567 0.266 -1.030
H -1.395 0.359 2.218 0.203 0.189 -1.027
H -1.064 1.306 0.705 0.639 -3.062 2.633